Calculated bond dissociation enthalpies (gas phase, 298.15 K, ±0.5 kcal/mol)

NC(CBr)CBr:

bond	radicals formed	bond dissociation enthalpy (kcal/mol)
C-N	[NH2] + BrC[CH]CBr	83.5
C-C	N[CH]CBr + [CH2]Br	77.9
C-Br	[CH2]C(N)CBr + [Br]	72.0
N-H	[NH]C(CBr)CBr + [H]	102.4
C-H	N[C](CBr)CBr + [H]	85.4
C-H	NC([CH]Br)CBr + [H]	99.7

NC(CBr)CC(F)(F)F:

bond	radicals formed	bond dissociation enthalpy (kcal/mol)
C-N	[NH2] + FC(F)(F)C[CH]CBr	83.9
C-C	N[CH]CC(F)(F)F + [CH2]Br	82.2
C-Br	[CH2]C(N)CC(F)(F)F + [Br]	71.8
C-C	N[CH]CBr + [CH2]C(F)(F)F	79.4
C-C	[CH2]C(N)CBr + F[C](F)F	100.7
C-F	NC(CBr)C[C](F)F + [F]	127.0
N-H	[NH]C(CBr)CC(F)(F)F + [H]	102.2
C-H	N[C](CBr)CC(F)(F)F + [H]	85.5
C-H	NC([CH]Br)CC(F)(F)F + [H]	99.6
C-H	NC([CH]C(F)(F)F)CBr + [H]	101.9

NC(CBr)CC1CC1:

bond	radicals formed	bond dissociation enthalpy (kcal/mol)
C-N	[NH2] + BrC[CH]CC1CC1	83.4
C-C	N[CH]CC1CC1 + [CH2]Br	83.9
C-Br	[CH2]C(N)CC1CC1 + [Br]	72.7
C-C	N[CH]CBr + [CH2]C1CC1	74.7
C-C	[CH2]C(N)CBr + [CH]1CC1	99.3
N-H	[NH]C(CBr)CC1CC1 + [H]	101.3
C-H	N[C](CBr)CC1CC1 + [H]	83.8
C-H	NC([CH]Br)CC1CC1 + [H]	99.3
C-H	NC([CH]C1CC1)CBr + [H]	96.5
C-H	NC(CBr)C[C]1CC1 + [H]	105.9
C-H	NC(CBr)CC1[CH]C1 + [H]	108.8